Computed proton affinities (isolated molecules, 298.15 K, machine-learned potential, ±2 kJ/mol):

**C=Cc1ccc(C(C)C)cn1**

| ion formed | atom | proton affinity (kJ/mol) |
| --- | --- | --- |
| C=Cc1ccc(C(C)C)c[nH+]1 | N | 959.3 |

**C=Cc1ccc(C(C)C)nc1**

| ion formed | atom | proton affinity (kJ/mol) |
| --- | --- | --- |
| C=Cc1ccc(C(C)C)[nH+]c1 | N | 959.9 |

**C=Cc1ccc(C(N)=O)nc1**

| ion formed | atom | proton affinity (kJ/mol) |
| --- | --- | --- |
| C=Cc1ccc(C(N)=O)[nH+]c1 | N | 928.2 |
| C=Cc1ccc(C(N)=[OH+])nc1 | O | 905.2 |